Conformers (computed, isolated molecules, atoms numbered as in the SMILES, hydrogens last, machine-learned potential, ±0.004 eV):

**CN(CC(=O)N[C@H]1N[C@@](C)(C#N)CCO1)c1nncs1**

| conformer | shape | energy above the lowest (eV) |
| --- | --- | --- |
| 1 | C1-N2-C3-C4 -82°; N2-C3-C4-O5 160°; C3-C4-N6-C7 -175°; C4-N6-C7-N8 49°; C1-N2-C16-N17 9°; N6 on C7 axial; C10 on C9 equatorial; C11 on C9 axial; hydrogen bond N8-H···O5 2.15 Å | 0.000 |
| 2 | C1-N2-C3-C4 -69°; N2-C3-C4-O5 102°; C3-C4-N6-C7 -180°; C4-N6-C7-N8 -54°; C1-N2-C16-N17 156°; hydrogen bond N6-H···N17 2.09 Å; hydrogen bond N8-H···O5 2.10 Å | 0.239 |
| 3 | C1-N2-C3-C4 -78°; N2-C3-C4-O5 57°; C3-C4-N6-C7 18°; C4-N6-C7-N8 113°; C1-N2-C16-N17 162° | 0.253 |
| 4 | C1-N2-C3-C4 77°; N2-C3-C4-O5 -9°; C3-C4-N6-C7 -15°; C4-N6-C7-N8 172°; C1-N2-C16-N17 16°; N6 on C7 axial; C10 on C9 equatorial; C11 on C9 axial | 0.290 |
| 5 | C1-N2-C3-C4 73°; N2-C3-C4-O5 -102°; C3-C4-N6-C7 -15°; C4-N6-C7-N8 70°; C1-N2-C16-N17 173°; hydrogen bond N8-H···N17 2.04 Å | 0.296 |

**CN(CC(=O)O)[C@]1(O)OCCC[C@H]1CCO**

| conformer | shape | energy above the lowest (eV) |
| --- | --- | --- |
| 1 | C1-N2-C3-C4 -80°; N2-C3-C4-O5 -17°; C3-C4-O6-H22 176°; C1-N2-C7-O8 40°; N2-C7-O8-H23 -72°; N2 on C7 equatorial; O8 on C7 axial; C14 on C13 equatorial; hydrogen bond O16-H···O5 2.13 Å | 0.000 |
| 2 | C1-N2-C3-C4 86°; N2-C3-C4-O5 -164°; C3-C4-O6-H22 -3°; C1-N2-C7-O8 67°; N2-C7-O8-H23 -86°; N2 on C7 axial; O8 on C7 equatorial; C14 on C13 axial; hydrogen bond O6-H···N2 1.93 Å | 0.113 |
| 3 | C1-N2-C3-C4 68°; N2-C3-C4-O5 -143°; C3-C4-O6-H22 177°; C1-N2-C7-O8 61°; N2-C7-O8-H23 -82°; N2 on C7 axial; O8 on C7 equatorial; C14 on C13 axial | 0.196 |
| 4 | C1-N2-C3-C4 66°; N2-C3-C4-O5 134°; C3-C4-O6-H22 -179°; C1-N2-C7-O8 -75°; N2-C7-O8-H23 124°; N2 on C7 axial; O8 on C7 equatorial; C14 on C13 axial; hydrogen bond O8-H···O16 1.80 Å | 0.196 |
| 5 | C1-N2-C3-C4 71°; N2-C3-C4-O5 -143°; C3-C4-O6-H22 177°; C1-N2-C7-O8 63°; N2-C7-O8-H23 -80°; N2 on C7 axial; O8 on C7 equatorial; C14 on C13 axial | 0.197 |

**CN(CC(=O)O)[C@H]1CC[C@H](C[C@H]2CCOC[C@@H](C(=O)O)C2)CCS1**

| conformer | shape | energy above the lowest (eV) |
| --- | --- | --- |
| 1 | C1-N2-C3-C4 -85°; N2-C3-C4-O5 164°; C3-C4-O6-H30 4°; C1-N2-C7-C8 166°; C9-C10-C11-C12 145°; hydrogen bond O6-H···N2 1.94 Å | 0.000 |
| 2 | C1-N2-C3-C4 152°; N2-C3-C4-O5 160°; C3-C4-O6-H30 3°; C1-N2-C7-C8 -76°; C9-C10-C11-C12 174°; hydrogen bond O6-H···N2 1.96 Å | 0.000 |
| 3 | C1-N2-C3-C4 152°; N2-C3-C4-O5 160°; C3-C4-O6-H30 3°; C1-N2-C7-C8 -66°; C9-C10-C11-C12 -47°; hydrogen bond O6-H···N2 1.97 Å | 0.010 |
| 4 | C1-N2-C3-C4 73°; N2-C3-C4-O5 -1°; C3-C4-O6-H30 -180°; C1-N2-C7-C8 79°; C9-C10-C11-C12 174°; hydrogen bond O20-H···O15 1.82 Å | 0.133 |
| 5 | C1-N2-C3-C4 69°; N2-C3-C4-O5 -151°; C3-C4-O6-H30 178°; C1-N2-C7-C8 -63°; C9-C10-C11-C12 -80° | 0.143 |

**CN(CC(=O)O)[C@H]1CC[C@H](C[C@@H]2CCOC[C@H](C(=O)O)C2)CCS1**

| conformer | shape | energy above the lowest (eV) |
| --- | --- | --- |
| 1 | C1-N2-C3-C4 152°; N2-C3-C4-O5 160°; C3-C4-O6-H30 4°; C1-N2-C7-C8 -65°; C9-C10-C11-C12 143°; hydrogen bond O6-H···N2 1.97 Å | 0.000 |
| 2 | C1-N2-C3-C4 -64°; N2-C3-C4-O5 77°; C3-C4-O6-H30 175°; C1-N2-C7-C8 -76°; C9-C10-C11-C12 179° | 0.038 |
| 3 | C1-N2-C3-C4 83°; N2-C3-C4-O5 -162°; C3-C4-O6-H30 -4°; C1-N2-C7-C8 -61°; C9-C10-C11-C12 177°; hydrogen bond O6-H···N2 1.95 Å | 0.048 |
| 4 | C1-N2-C3-C4 -151°; N2-C3-C4-O5 -162°; C3-C4-O6-H30 -3°; C1-N2-C7-C8 -49°; C9-C10-C11-C12 88°; hydrogen bond O6-H···N2 1.98 Å; hydrogen bond O20-H···O15 1.84 Å | 0.085 |
| 5 | C1-N2-C3-C4 -152°; N2-C3-C4-O5 -162°; C3-C4-O6-H30 -4°; C1-N2-C7-C8 -47°; C9-C10-C11-C12 56°; hydrogen bond O6-H···N2 2.00 Å | 0.105 |